# Calculated bond dissociation enthalpies (isolated molecules, 298.15 K, ±0.6 kcal/mol)

## CSc1nc(C(F)(F)F)c(P(C)C)cc1NC(C)=O

bond	radicals formed	bond dissociation enthalpy (kcal/mol)
C-S	methyl radical, [CH3] + CC(=O)Nc1cc(P(C)C)c(C(F)(F)F)nc1[S]	69.8
C-P	C[P]c1cc(NC(C)=O)c(SC)nc1C(F)(F)F + methyl radical, [CH3]	70.8
C-N	CSc1nc(C(F)(F)F)c(P(C)C)cc1[NH] + acetyl radical, C[C]=O	83.1
C-P	CSc1nc(C(F)(F)F)[c]cc1NC(C)=O + C[P]C	84.9
C-S	C[S] + CC(=O)Nc1[c]nc(C(F)(F)F)c(P(C)C)c1	85.2
C-C	CSc1nc(C(F)(F)F)c(P(C)C)cc1N[C]=O + methyl radical, [CH3]	89.4
C-H	[CH2]Sc1nc(C(F)(F)F)c(P(C)C)cc1NC(C)=O + hydrogen atom, [H]	95.6
N-H	CSc1nc(C(F)(F)F)c(P(C)C)cc1[N]C(C)=O + hydrogen atom, [H]	96.3
C-H	[CH2]P(C)c1cc(NC(C)=O)c(SC)nc1C(F)(F)F + hydrogen atom, [H]	97.2
C-H	[CH2]C(=O)Nc1cc(P(C)C)c(C(F)(F)F)nc1SC + hydrogen atom, [H]	97.9
C-C	CSc1n[c]c(P(C)C)cc1NC(C)=O + F[C](F)F	102.8
C-H	CSc1nc(C(F)(F)F)c(P(C)C)[c]c1NC(C)=O + hydrogen atom, [H]	110.4
C-N	CSc1[c]cc(P(C)C)c(C(F)(F)F)n1 + CC([NH])=O	112.2
C-F	CSc1nc([C](F)F)c(P(C)C)cc1NC(C)=O + fluorine atom, [F]	117.9

## CC(CCCc1ccccc1)OP(=O)(O)O

bond	radicals formed	bond dissociation enthalpy (kcal/mol)
C-C	[CH2]CC(C)OP(=O)(O)O + benzyl radical, [CH2]c1ccccc1	79.2
C-H	CC(CC[CH]c1ccccc1)OP(=O)(O)O + hydrogen atom, [H]	90.4
C-C	methyl radical, [CH3] + O=P(O)(O)O[CH]CCCc1ccccc1	90.6
C-C	C[CH]OP(=O)(O)O + [CH2]CCc1ccccc1	92.0
C-C	[CH2]C(C)OP(=O)(O)O + [CH2]Cc1ccccc1	93.4
C-H	C[C](CCCc1ccccc1)OP(=O)(O)O + hydrogen atom, [H]	96.5
C-O	C[CH]CCCc1ccccc1 + [O]P(=O)(O)O	97.0
C-H	CC(C[CH]Cc1ccccc1)OP(=O)(O)O + hydrogen atom, [H]	97.9
C-H	CC([CH]CCc1ccccc1)OP(=O)(O)O + hydrogen atom, [H]	99.4
C-H	[CH2]C(CCCc1ccccc1)OP(=O)(O)O + hydrogen atom, [H]	102.9
C-C	[CH2]CCC(C)OP(=O)(O)O + phenyl radical, [c]1ccccc1	104.8
C-H	CC(CCCc1[c]cccc1)OP(=O)(O)O + hydrogen atom, [H]	112.3
C-H	CC(CCCc1c[c]ccc1)OP(=O)(O)O + hydrogen atom, [H]	112.7
C-H	CC(CCCc1cc[c]cc1)OP(=O)(O)O + hydrogen atom, [H]	113.1
O-H	CC(CCCc1ccccc1)OP([O])(=O)O + hydrogen atom, [H]	115.3
O-P	CC([O])CCCc1ccccc1 + O=[P](O)O	116.4
O-P	CC(CCCc1ccccc1)O[P](=O)O + hydroxyl radical, [OH]	124.8

## Fc1cocc1Br

bond	radicals formed	bond dissociation enthalpy (kcal/mol)
C-Br	Fc1[c]coc1 + bromine atom, [Br]	86.4
C-H	Fc1co[c]c1Br + hydrogen atom, [H]	121.4
C-H	Fc1[c]occ1Br + hydrogen atom, [H]	121.9
C-F	fluorine atom, [F] + Brc1[c]coc1	127.0

## O=C(CC1CSCN1)c1ccccc1Cl

bond	radicals formed	bond dissociation enthalpy (kcal/mol)
C-C	[CH2]C(=O)c1ccccc1Cl + [CH]1CSCN1	78.6
C-C	O=[C]c1ccccc1Cl + [CH2]C1CSCN1	83.2
C-H	O=C(C[C]1CSCN1)c1ccccc1Cl + hydrogen atom, [H]	89.6
C-H	O=C(CC1CS[CH]N1)c1ccccc1Cl + hydrogen atom, [H]	89.9
C-H	O=C(CC1[CH]SCN1)c1ccccc1Cl + hydrogen atom, [H]	91.2
C-Cl	O=C(CC1CSCN1)c1[c]cccc1 + chlorine atom, [Cl]	91.9
C-H	O=C([CH]C1CSCN1)c1ccccc1Cl + hydrogen atom, [H]	91.9
N-H	O=C(CC1CSC[N]1)c1ccccc1Cl + hydrogen atom, [H]	94.5
C-C	O=[C]CC1CSCN1 + Clc1[c]cccc1	96.4
C-H	O=C(CC1CSCN1)c1cc[c]cc1Cl + hydrogen atom, [H]	113.1
C-H	O=C(CC1CSCN1)c1c[c]ccc1Cl + hydrogen atom, [H]	113.4
C-H	O=C(CC1CSCN1)c1[c]cccc1Cl + hydrogen atom, [H]	113.8
C-H	O=C(CC1CSCN1)c1ccc[c]c1Cl + hydrogen atom, [H]	114.4

## OB(O)c1cc[nH]c1

bond	radicals formed	bond dissociation enthalpy (kcal/mol)
N-H	OB(O)C1=C[N]C=C1 + hydrogen atom, [H]	93.7
O-H	[O]B(O)c1cc[nH]c1 + hydrogen atom, [H]	112.8
C-H	OB(O)c1[c][nH]cc1 + hydrogen atom, [H]	117.2
C-H	OB(O)c1[c]c[nH]c1 + hydrogen atom, [H]	119.3
C-H	OB(O)c1c[c][nH]c1 + hydrogen atom, [H]	119.5
C-B	O[B]O + [c]1cc[nH]c1	124.6
B-O	hydroxyl radical, [OH] + O[B]c1cc[nH]c1	145.2